Computed bond dissociation enthalpy by substituent (gas phase, 298.15 K, ±0.02 eV):

substituent	molecule	product	bond dissociation enthalpy (eV)
methoxy	COC(N)(O)CCC#N	COC(N)(O)[CH]CC#N + [H]	4.461
hydroxy	N#CCCC(N)(O)O	N#CC[CH]C(N)(O)O + [H]	4.414
ethyl	CCC(N)(O)CCC#N	CCC(N)(O)[CH]CC#N + [H]	4.380
acetyl	CC(=O)C(N)(O)CCC#N	CC(=O)C(N)(O)[CH]CC#N + [H]	4.336
nitro	N#CCCC(N)(O)[N+](=O)[O-]	N#CC[CH]C(N)(O)[N+](=O)[O-] + [H]	4.446
fluoro	N#CCCC(N)(O)F	N#CC[CH]C(N)(O)F + [H]	4.421
H	N#CCCC(N)O	N#CC[CH]C(N)O + [H]	4.446